Bond lengths and angles of N#Cc1ccccc1CC[C@H]1CCC[C@@H]2SCNC[C@@H]2S1, computed (gas phase, atoms numbered as in the SMILES, hydrogens last):

bond: length (Å)
N1#C2: 1.159
C2-C3: 1.435
C3:C4: 1.396
C4:C5: 1.387
C5:C6: 1.391
C6:C7: 1.390
C7:C8: 1.393
C8-C9: 1.501
C9-C10: 1.529
C10-C11: 1.526
C11-C12: 1.526
C12-C13: 1.526
C13-C14: 1.536
C14-C15: 1.534
C15-S16: 1.827
S16-C17: 1.823
C17-N18: 1.440
N18-C19: 1.457
C19-C20: 1.535
C20-S21: 1.821
C8:C3: 1.403
S21-C11: 1.821
C20-C15: 1.533
C4-H22: 1.080
C5-H23: 1.080
C6-H24: 1.081
C7-H25: 1.082
C9-H26: 1.089
C9-H27: 1.092
C10-H28: 1.094
C10-H29: 1.093
C11-H30: 1.090
C12-H31: 1.093
C12-H32: 1.094
C13-H33: 1.091
C13-H34: 1.091
C14-H35: 1.089
C14-H36: 1.093
C15-H37: 1.092
C17-H38: 1.090
C17-H39: 1.087
N18-H40: 1.013
C19-H41: 1.089
C19-H42: 1.091
C20-H43: 1.093

angle: value (degrees)
N1-C2-C3: 178.4
C2-C3-C4: 119.4
C2-C3-C8: 119.2
C4-C3-C8: 121.4
C3-C4-C5: 119.7
C4-C5-C6: 119.6
C5-C6-C7: 120.3
C6-C7-C8: 121.2
C7-C8-C9: 121.2
C7-C8-C3: 117.7
C9-C8-C3: 121.1
C8-C9-C10: 111.6
C9-C10-C11: 113.7
C10-C11-C12: 110.6